**Reaction energies (calculated, gas phase, 298.15 K, ±3 kJ/mol)**

{"reaction": "CC1C=CCC=C1 + CF ⇌ FCC1C=CCC=C1 + C", "type": "reverse of the exchange of groups with methane", "heat_of_reaction_kj_per_mol": -24.5, "delta_g_kj_per_mol": -19.7}
{"reaction": "N#CC(O)(CN)c1cccc(O)c1 ⇌ NCC(=O)c1cccc(O)c1 + C#N", "type": "reverse of the addition of hydrogen cyanide to the carbonyl group", "heat_of_reaction_kj_per_mol": 47.6, "delta_g_kj_per_mol": -3.5}
{"reaction": "C=COc1nccc(O)c1Cl + CC(=O)O ⇌ C=C(Oc1nccc(O)c1Cl)C(=O)O + C", "type": "reverse of the exchange of groups with methane", "heat_of_reaction_kj_per_mol": -6.8, "delta_g_kj_per_mol": 8.7}